Relaxed molecules, calculated positions (bohr). Atoms in the order of the SMILES, hydrogens last

## CC(=N)S

9
CC(=N)S
C -1.933 -0.297 0.256
C 0.733 -0.039 -0.655
N 1.313 -0.530 -2.928
S 3.021 0.977 1.595
H -2.034 -1.643 1.810
H -3.103 -0.946 -1.298
H -2.634 1.515 0.939
H 3.186 -0.268 -3.277
H 1.450 1.227 3.557

Bonds of each atom but hydrogen, with their lengths:
C1: C2 2.829, H5 2.058, H6 2.051, H7 2.059
C2: C1 2.829, N3 2.397, S4 3.366
N3: C2 2.397, H8 1.923
S4: C2 3.366, H9 2.526

Double bond: C2=N3

## COC[C@@H]1CC[C@H]1c1ccccc1

29
COC[C@@H]1CC[C@H]1c1ccccc1
C 6.607 1.862 2.902
O 4.925 0.243 1.629
C 2.717 -0.197 3.058
C 0.973 -1.908 1.601
C 1.948 -4.444 0.547
C 0.258 -4.001 -1.790
C 0.245 -1.150 -1.135
C -2.051 0.442 -1.566
C -4.439 -0.338 -0.750
C -6.553 1.172 -1.126
C -6.321 3.501 -2.324
C -3.958 4.303 -3.143
C -1.848 2.781 -2.765
H 7.209 1.046 4.703
H 5.736 3.702 3.272
H 8.247 2.119 1.695
H 3.221 -1.060 4.877
H 1.769 1.605 3.458
H -0.743 -2.209 2.710
H 3.942 -4.298 0.064
H 1.627 -6.137 1.668
H 0.983 -4.537 -3.636
H -1.611 -4.828 -1.530
H 1.884 -0.255 -2.004
H -4.650 -2.145 0.187
H -8.386 0.532 -0.486
H -7.967 4.674 -2.619
H -3.756 6.108 -4.077
H -0.011 3.411 -3.408

Bonds of each atom but hydrogen, with their lengths:
C1: O2 2.659, H14 2.067, H15 2.069, H16 2.052
O2: C1 2.659, C3 2.667
C3: O2 2.667, C4 2.845, H17 2.075, H18 2.075
C4: C3 2.845, C5 2.914, C7 2.931, H19 2.065
C5: C4 2.914, C6 2.918, H20 2.057, H21 2.056
C6: C5 2.918, C7 2.925, H22 2.054, H23 2.060
C7: C4 2.931, C6 2.925, C8 2.827, H24 2.060
C8: C7 2.827, C9 2.641, C13 2.636
C9: C8 2.641, C10 2.625, H25 2.046
C10: C9 2.625, C11 2.629, H26 2.044
C11: C10 2.629, C12 2.626, H27 2.043
C12: C11 2.626, C13 2.629, H28 2.042
C13: C8 2.636, C12 2.629, H29 2.046

Aromatic bonds: C8:C9, C8:C13, C9:C10, C10:C11, C11:C12, C12:C13

## C#CCCC(=O)/N=C\c1ccncc1

24
C#CCCC(=O)/N=C\c1ccncc1
C 1.696 -2.964 -4.786
C 2.682 -0.926 -4.518
C 3.789 1.584 -4.192
C 2.418 3.127 -2.179
C 3.050 2.253 0.471
O 4.823 0.904 0.972
N 1.578 3.411 2.327
C -0.434 2.537 3.300
C -1.758 0.138 2.776
C -4.276 -0.050 3.536
C -5.602 -2.257 3.038
N -4.588 -4.258 1.884
C -2.169 -4.072 1.191
C -0.677 -1.945 1.580
H 0.848 -4.762 -5.044
H 3.709 2.584 -5.992
H 5.770 1.391 -3.665
H 0.375 3.062 -2.446
H 2.971 5.111 -2.297
H -1.366 3.739 4.688
H -5.191 1.508 4.490
H -7.562 -2.433 3.594
H -1.368 -5.717 0.279
H 1.273 -1.968 0.991

Bonds of each atom but hydrogen, with their lengths:
C1: C2 2.280, H15 2.005
C2: C1 2.280, C3 2.763
C3: C2 2.763, C4 2.883, H16 2.061, H17 2.059
C4: C3 2.883, C5 2.861, H18 2.061, H19 2.063
C5: C4 2.861, O6 2.283, N7 2.637
O6: C5 2.283
N7: C5 2.637, C8 2.400
C8: N7 2.400, C9 2.790, H20 2.059
C9: C8 2.790, C10 2.637, C14 2.634
C10: C9 2.637, C11 2.622, H21 2.043
C11: C10 2.622, N12 2.523, H22 2.045
N12: C11 2.523, C13 2.523
C13: N12 2.523, C14 2.627, H23 2.044
C14: C9 2.634, C13 2.627, H24 2.037

Double bonds: C5=O6, N7=C8
Triple bond: C1#C2
Aromatic bonds: C9:C10, C9:C14, C10:C11, C11:N12, N12:C13, C13:C14

N7=C8 Z: C5 and C9 on the same side